Heats of reaction (computed, isolated molecules, 298.15 K, machine-learned potential, ±3 kJ/mol)

reaction	reaction enthalpy (kJ/mol)
ClC1CCOCCO1 + Cl (hydrogen chloride) ⇌ C1COCCOC1 + ClCl (chlorine)	135
ClC1COCCCO1 + Cl (hydrogen chloride) ⇌ C1COCCOC1 + ClCl (chlorine)	145
ClC12CCCOCNC1CCC2 + Cl (hydrogen chloride) ⇌ C1COCNC2CCCC2C1 + ClCl (chlorine)	142
ClC1CCC2CCCOCNC12 + Cl (hydrogen chloride) ⇌ C1COCNC2CCCC2C1 + ClCl (chlorine)	133
ClC12CCCOOC1CCC2 + Cl (hydrogen chloride) ⇌ C1COOC2CCCC2C1 + ClCl (chlorine)	139
ClC1CC2CCCOOC2C1 + Cl (hydrogen chloride) ⇌ C1COOC2CCCC2C1 + ClCl (chlorine)	133
ClC1CCOc2n[nH]nc21 + Cl (hydrogen chloride) ⇌ C1COc2n[nH]nc2C1 + ClCl (chlorine)	123
ClC1COc2n[nH]nc2C1 + Cl (hydrogen chloride) ⇌ C1COc2n[nH]nc2C1 + ClCl (chlorine)	123
ClC1CCc2nnoc2O1 + Cl (hydrogen chloride) ⇌ C1COc2onnc2C1 + ClCl (chlorine)	127
ClC1COc2onnc2C1 + Cl (hydrogen chloride) ⇌ C1COc2onnc2C1 + ClCl (chlorine)	119
O=S1CCCC2CCC21 + O (water) ⇌ C1CSC2CCC2C1 + OO (hydrogen peroxide)	214
CCC1CCCCS1 ⇌ C1CSC2CCC2C1 + [H][H] (hydrogen)	147